**Enthalpies of homolysis, computed (isolated molecules, 298.15 K, some bonds left out, ±0.02 eV)**

**C#Cc1cccc(OCS)c1**

bond: radicals formed; enthalpy of homolysis (eV)
C-C: [C]#C + SCOc1c[c]ccc1; 6.051
C-O: C#Cc1c[c]ccc1 + [O]CS; 4.356
C-O: C#Cc1cccc([O])c1 + [CH2]S; 2.644
C-S: C#Cc1cccc(O[CH2])c1 + sulfanyl radical ([SH]); 3.133
C-H: [C]#Cc1cccc(OCS)c1 + hydrogen atom ([H]); 5.660
C-H: C#Cc1[c]ccc(OCS)c1 + hydrogen atom ([H]); 4.983
C-H: C#Cc1c[c]cc(OCS)c1 + hydrogen atom ([H]); 4.900
C-H: C#Cc1cc[c]c(OCS)c1 + hydrogen atom ([H]); 4.873
C-H: C#Cc1cccc(O[CH]S)c1 + hydrogen atom ([H]); 4.078
S-H: C#Cc1cccc(OC[S])c1 + hydrogen atom ([H]); 3.775
C-H: C#Cc1[c]c(OCS)ccc1 + hydrogen atom ([H]); 4.898

**Cc1cn(C(=O)OC2CCC3CCNCNC3(NN)C2)cn1**

C-C: methyl radical ([CH3]) + NNC12CC(OC(=O)n3c[c]nc3)CCC1CCNCN2; 4.781
C-O: Cc1cn([C]=O)cn1 + NNC12CC([O])CCC1CCNCN2; 4.470
C-O: Cc1cn(C([O])=O)cn1 + NNC12C[CH]CCC1CCNCN2; 4.075
C-N: Cc1cn(C(=O)OC2CCC3CCNCN[C]3C2)cn1 + [NH]N; 2.711
N-N: Cc1cn(C(=O)OC2CCC3CCNCNC3([NH])C2)cn1 + amino radical ([NH2]); 2.816
C-H: [CH2]c1cn(C(=O)OC2CCC3CCNCNC3(NN)C2)cn1 + hydrogen atom ([H]); 4.011
C-H: Cc1[c]n(C(=O)OC2CCC3CCNCNC3(NN)C2)cn1 + hydrogen atom ([H]); 5.253
C-H: Cc1cn(C(=O)O[C]2CCC3CCNCNC3(NN)C2)cn1 + hydrogen atom ([H]); 4.309
C-H: Cc1cn(C(=O)OC2[CH]CC3CCNCNC3(NN)C2)cn1 + hydrogen atom ([H]); 4.358
C-H: Cc1cn(C(=O)OC2C[CH]C3CCNCNC3(NN)C2)cn1 + hydrogen atom ([H]); 4.230
C-H: Cc1cn(C(=O)OC2CC[C]3CCNCNC3(NN)C2)cn1 + hydrogen atom ([H]); 4.145
C-H: Cc1cn(C(=O)OC2CCC3[CH]CNCNC3(NN)C2)cn1 + hydrogen atom ([H]); 4.235
C-H: Cc1cn(C(=O)OC2CCC3C[CH]NCNC3(NN)C2)cn1 + hydrogen atom ([H]); 3.965
N-H: Cc1cn(C(=O)OC2CCC3CC[N]CNC3(NN)C2)cn1 + hydrogen atom ([H]); 4.126
C-H: Cc1cn(C(=O)OC2CCC3CCN[CH]NC3(NN)C2)cn1 + hydrogen atom ([H]); 3.924
N-H: Cc1cn(C(=O)OC2CCC3CCNC[N]C3(NN)C2)cn1 + hydrogen atom ([H]); 4.161
N-H: Cc1cn(C(=O)OC2CCC3CCNCNC3([N]N)C2)cn1 + hydrogen atom ([H]); 3.516
N-H: Cc1cn(C(=O)OC2CCC3CCNCNC3(N[NH])C2)cn1 + hydrogen atom ([H]); 3.498
C-H: Cc1cn(C(=O)OC2[CH]C3(NN)NCNCCC3CC2)cn1 + hydrogen atom ([H]); 4.368
C-H: Cc1cn(C(=O)OC2CCC3CCNCNC3(NN)C2)[c]n1 + hydrogen atom ([H]); 5.080

**C=COCC(=C)CC(=O)O**

C-O: vinyl radical ([CH]=C) + C=C(C[O])CC(=O)O; 4.349
C-O: C=C[O] + [CH2]C(=C)CC(=O)O; 2.304
C-C: [CH2]OC=C + C=[C]CC(=O)O; 4.283
C-C: C=[C]COC=C + [CH2]C(=O)O; 4.194
C-C: [CH2]C(=C)COC=C + O=[C]O; 3.467
C-O: C=COCC(=C)C[C]=O + hydroxyl radical ([OH]); 4.728
C-H: [CH]=COCC(=C)CC(=O)O + hydrogen atom ([H]); 4.952
C-H: C=[C]OCC(=C)CC(=O)O + hydrogen atom ([H]); 4.799
C-H: C=CO[CH]C(=C)CC(=O)O + hydrogen atom ([H]); 3.691
C-H: [CH]=C(COC=C)CC(=O)O + hydrogen atom ([H]); 4.879
C-H: C=COCC(=C)[CH]C(=O)O + hydrogen atom ([H]); 3.723
O-H: C=COCC(=C)CC([O])=O + hydrogen atom ([H]); 4.764

**CC(=O)Oc1cccc(C=CCF)c1**

C-C: methyl radical ([CH3]) + O=[C]Oc1cccc(C=CCF)c1; 4.037
C-O: acetyl radical (C[C]=O) + [O]c1cccc(C=CCF)c1; 3.318
C-O: CC([O])=O + FCC=Cc1c[c]ccc1; 4.339
C-C: CC(=O)Oc1c[c]ccc1 + [CH]=CCF; 5.089
C-C: [CH]=Cc1cccc(OC(C)=O)c1 + [CH2]F; 4.438
C-F: [CH2]C=Cc1cccc(OC(C)=O)c1 + fluorine atom ([F]); 4.026
C-H: [CH2]C(=O)Oc1cccc(C=CCF)c1 + hydrogen atom ([H]); 4.268
C-H: CC(=O)Oc1[c]ccc(C=CCF)c1 + hydrogen atom ([H]); 4.951
C-H: CC(=O)Oc1c[c]cc(C=CCF)c1 + hydrogen atom ([H]); 4.901
C-H: CC(=O)Oc1cc[c]c(C=CCF)c1 + hydrogen atom ([H]); 4.932
C-H: CC(=O)Oc1cccc([C]=CCF)c1 + hydrogen atom ([H]); 4.537
C-H: CC(=O)Oc1cccc(C=[C]CF)c1 + hydrogen atom ([H]); 4.779
C-H: CC(=O)Oc1cccc(C=C[CH]F)c1 + hydrogen atom ([H]); 3.465
C-H: CC(=O)Oc1[c]c(C=CCF)ccc1 + hydrogen atom ([H]); 4.870